# Reaction thermochemistry, computed (isolated molecules, 298.15 K, ±0.5 to 1.2 kcal/mol)

| reaction | type | reaction enthalpy (kcal/mol) |
| --- | --- | --- |
| CC(c1nnc(N)c(C(=O)CP(C)CNN)n1)N1CCCNC1 + C (methane) = CCN1CCCNC1 + Cc1nnc(N)c(C(=O)CP(C)CNN)n1 | exchange of groups with methane | 10.3 |
| CC(c1nnc(N)c(C(=O)CP(C)CNN)n1)N1CCCNC1 + ClCl (chlorine) = CC(c1nnc(N)c(C(=O)CP(C)CNN)n1)N1CCC(Cl)NC1 + Cl (hydrogen chloride) | chlorination of a saturated carbon | -26.1 |
| CC(c1nnc(N)c(C(=O)CP(C)CNN)n1)N1CCCNC1 + CN (methylamine) = CN=C(CP(C)CNN)c1nc(C(C)N2CCCNC2)nnc1N + O (water) | imine formation with methylamine | 6.7 |
| CC(C)c1ncc(-c2ccccc2)cn1 + C (methane) = CC (ethane) + CCc1ncc(-c2ccccc2)cn1 | exchange of groups with methane | 4.2 |
| CC(C)c1ncc(-c2ccccc2)cn1 + O[N+](=O)[O-] (nitric acid) = CC(C)c1ncc(-c2ccc([N+](=O)[O-])cc2)cn1 + O (water) | nitration of the aromatic ring with nitric acid | -29.8 |
| CC(C)c1ncc(-c2ccccc2)cn1 + ClCl (chlorine) = CC(C)(Cl)c1ncc(-c2ccccc2)cn1 + Cl (hydrogen chloride) | chlorination of a saturated carbon | -30.2 |
| CC(C)c1ncc(-c2ccccc2)cn1 + ClCl (chlorine) = CC(C)c1ncc(-c2ccccc2)c(Cl)n1 + Cl (hydrogen chloride) | chlorination of the aromatic ring | -29.9 |
| C#Cc1ccc2cc(Cc3ccccc3)oc2c1 + ClCl (chlorine) = C#Cc1ccc2cc(Cc3ccc(Cl)cc3)oc2c1 + Cl (hydrogen chloride) | chlorination of the aromatic ring | -29.2 |
| C#Cc1ccc2cc(Cc3ccccc3)oc2c1 + O[N+](=O)[O-] (nitric acid) = C#Cc1ccc2cc(Cc3ccccc3)oc2c1[N+](=O)[O-] + O (water) | nitration of the aromatic ring with nitric acid | -21.3 |
| C#Cc1ccc2cc(Cc3ccccc3)oc2c1 + C (methane) = C#C (acetylene) + Cc1ccc2cc(Cc3ccccc3)oc2c1 | exchange of groups with methane | 8.5 |
| C#Cc1ccc2cc(Cc3ccccc3)oc2c1 + ClCl (chlorine) = C#Cc1ccc2cc(C(Cl)c3ccccc3)oc2c1 + Cl (hydrogen chloride) | chlorination of a saturated carbon | -26.5 |
| C=Cc1ccnc(CO)n1 + Br (hydrogen bromide) = CC(Br)c1ccnc(CO)n1 | addition of hydrogen bromide to the C=C bond | -15.4 |
| C=Cc1ccnc(CO)n1 + ClCl (chlorine) = C=Cc1cc(Cl)nc(CO)n1 + Cl (hydrogen chloride) | chlorination of the aromatic ring | -30.7 |
| C=Cc1ccnc(CO)n1 + [H][H] (hydrogen) = CCc1ccnc(CO)n1 | hydrogenation of the C=C bond | -28.8 |
| CC(=O)C1CCN(C(C)C)C(=O)C1 + C#N (hydrogen cyanide) = CC(C)N1CCC(C(C)(O)C#N)CC1=O | addition of hydrogen cyanide to the carbonyl group | -11.5 |
| CC(=O)C1CCN(C(C)C)C(=O)C1 + NO (hydroxylamine) = CC(=NO)C1CCN(C(C)C)C(=O)C1 + O (water) | oxime formation | -11.1 |
| CC(=O)C1CCN(C(C)C)C(=O)C1 + ClCl (chlorine) = CC(=O)C1(Cl)CCN(C(C)C)C(=O)C1 + Cl (hydrogen chloride) | chlorination of a saturated carbon | -30.8 |
| CC(=O)C1CCN(C(C)C)C(=O)C1 + ClCl (chlorine) = CC(=O)C1CCN(C(C)(C)Cl)C(=O)C1 + Cl (hydrogen chloride) | chlorination of a saturated carbon | -27.3 |
| NN(C(=O)O)c1ccncc1 + O[N+](=O)[O-] (nitric acid) = NN(C(=O)O)c1ccncc1[N+](=O)[O-] + O (water) | nitration of the aromatic ring with nitric acid | -24.7 |
| NN(C(=O)O)c1ccncc1 + CO (methanol) = COC(=O)N(N)c1ccncc1 + O (water) | esterification with methanol | -4.6 |
| NN(C(=O)O)c1ccncc1 + O (water) = NNc1ccncc1 + O=C(O)O | hydrolysis of the C(=O)-N bond | 2.1 |
| NN(C(=O)O)c1ccncc1 + O[N+](=O)[O-] (nitric acid) = NN(C(=O)O)c1ccnc([N+](=O)[O-])c1 + O (water) | nitration of the aromatic ring with nitric acid | -29.2 |
| COC1C=C1C(F)(F)F + Cl (hydrogen chloride) = COC1C(Cl)C1C(F)(F)F | addition of hydrogen chloride to the C=C bond | -35.8 |
| COC1C=C1C(F)(F)F + O (water) = COC1C(O)C1C(F)(F)F | addition of water to the C=C bond | -33.4 |
| COC1C=C1C(F)(F)F + Br (hydrogen bromide) = COC1C(Br)C1C(F)(F)F | addition of hydrogen bromide to the C=C bond | -37.8 |
| COC1C=C1C(F)(F)F + BrBr (bromine) = COC1C(Br)C1(Br)C(F)(F)F | addition of bromine to the C=C bond | -41.8 |
| Cc1coc(Br)n1 + ClCl (chlorine) = ClCc1coc(Br)n1 + Cl (hydrogen chloride) | chlorination of a saturated carbon | -24.9 |
| Cc1coc(Br)n1 + O[N+](=O)[O-] (nitric acid) = Cc1nc(Br)oc1[N+](=O)[O-] + O (water) | nitration of the aromatic ring with nitric acid | -22.6 |
| Cc1coc(Br)n1 + Cl (hydrogen chloride) = Cc1coc(Cl)n1 + Br (hydrogen bromide) | exchange of bromine for chlorine | 0.5 |
| CC(=O)c1nncc(CCO)c1N=Cc1nnn(C#N)n1 + ClCl (chlorine) = N#Cn1nnc(C=Nc2c(CCO)cnnc2C(=O)CCl)n1 + Cl (hydrogen chloride) | chlorination of a saturated carbon | -25.2 |
| CC(=O)c1nncc(CCO)c1N=Cc1nnn(C#N)n1 + [H][H] (hydrogen) = CC(O)c1nncc(CCO)c1N=Cc1nnn(C#N)n1 | hydrogenation of the C=O bond | -13.8 |
| CC(=O)c1nncc(CCO)c1N=Cc1nnn(C#N)n1 + NO (hydroxylamine) = CC(=NO)c1nncc(CCO)c1N=Cc1nnn(C#N)n1 + O (water) | oxime formation | -11.0 |
| CC(=O)c1nncc(CCO)c1N=Cc1nnn(C#N)n1 + O (water) = CC(=O)c1nncc(CCO)c1N=Cc1nnn(C(N)=O)n1 | addition of water to the C≡N bond | -39.6 |
| C=CNC(C=C)CO + Cl (hydrogen chloride) = C=CC(CO)NC(C)Cl | addition of hydrogen chloride to the C=C bond | -15.7 |
| C=CNC(C=C)CO + C (methane) = C=CNC(C)C=C + CO (methanol) | exchange of groups with methane | 7.3 |
| C=CNC(C=C)CO = C=CNC(C=C)C=O + [H][H] (hydrogen) | loss of hydrogen from the alcohol | 17.9 |
| C=CNC(C=C)CO + BrBr (bromine) = C=CC(CO)NC(Br)CBr | addition of bromine to the C=C bond | -28.5 |
| c1nncn1CSC1CCNC2OCCCCC21 + ClCl (chlorine) = ClC12NCCC(SCn3cnnc3)C1CCCCO2 + Cl (hydrogen chloride) | chlorination of a saturated carbon | -35.6 |
| c1nncn1CSC1CCNC2OCCCCC21 + O[N+](=O)[O-] (nitric acid) = O=[N+]([O-])c1nncn1CSC1CCNC2OCCCCC21 + O (water) | nitration of the aromatic ring with nitric acid | -18.0 |
| c1nncn1CSC1CCNC2OCCCCC21 + OO (hydrogen peroxide) = O=S(Cn1cnnc1)C1CCNC2OCCCCC21 + O (water) | oxidation of the sulfur atom with hydrogen peroxide | -46.4 |
| c1nncn1CSC1CCNC2OCCCCC21 + ClCl (chlorine) = ClC1(SCn2cnnc2)CCNC2OCCCCC21 + Cl (hydrogen chloride) | chlorination of a saturated carbon | -27.6 |